Conformers (computed, gas phase, atoms numbered as in the SMILES, hydrogens last, ±0.004 eV)

C=C(/C=C\N(C)C)S(C)(=O)=O

| conformer | shape | energy above the lowest (eV) |
| --- | --- | --- |
| 1 | C1-C2-C3-C4 -47°; C3-C4-N5-C6 154°; C1-C2-S8-C9 117° | 0.000 |
| 2 | C1-C2-C3-C4 40°; C3-C4-N5-C6 27°; C1-C2-S8-C9 -115° | 0.007 |
| 3 | C1-C2-C3-C4 60°; C3-C4-N5-C6 -178°; C1-C2-S8-C9 128° | 0.038 |

O=C(O)CC(=S)OCc1ccccc1

| conformer | shape | energy above the lowest (eV) |
| --- | --- | --- |
| 1 | O1-C2-O3-H15 0°; O1-C2-C4-C5 -2°; C2-C4-C5-S6 110°; C4-C5-O7-C8 173°; C5-O7-C8-C9 -169° | 0.000 |
| 2 | O1-C2-O3-H15 0°; O1-C2-C4-C5 4°; C2-C4-C5-S6 106°; C4-C5-O7-C8 173°; C5-O7-C8-C9 -170° | 0.000 |
| 3 | O1-C2-O3-H15 0°; O1-C2-C4-C5 3°; C2-C4-C5-S6 108°; C4-C5-O7-C8 179°; C5-O7-C8-C9 -76° | 0.017 |
| 4 | O1-C2-O3-H15 -1°; O1-C2-C4-C5 -5°; C2-C4-C5-S6 109°; C4-C5-O7-C8 -180°; C5-O7-C8-C9 86° | 0.036 |
| 5 | O1-C2-O3-H15 1°; O1-C2-C4-C5 -156°; C2-C4-C5-S6 87°; C4-C5-O7-C8 177°; C5-O7-C8-C9 179° | 0.057 |

C=C[C@@H]1C[C@@](Oc2cc(B(O)O)ncn2)(SC)CCC[C@H]1C(F)F

| conformer | shape | energy above the lowest (eV) |
| --- | --- | --- |
| 1 | C1-C2-C3-C4 -121°; C4-C5-O6-C7 61°; C5-O6-C7-C8 178°; C8-C9-B10-O11 -180°; C9-B10-O11-H32 0°; hydrogen bond O11-H···N13 2.23 Å | 0.000 |
| 2 | C1-C2-C3-C4 8°; C4-C5-O6-C7 58°; C5-O6-C7-C8 168°; C8-C9-B10-O11 0°; C9-B10-O11-H32 -180°; hydrogen bond O12-H···N13 2.23 Å | 0.024 |
| 3 | C1-C2-C3-C4 -102°; C4-C5-O6-C7 178°; C5-O6-C7-C8 178°; C8-C9-B10-O11 0°; C9-B10-O11-H32 180°; hydrogen bond O12-H···N13 2.24 Å | 0.139 |
| 4 | C1-C2-C3-C4 -105°; C4-C5-O6-C7 57°; C5-O6-C7-C8 177°; C8-C9-B10-O11 1°; C9-B10-O11-H32 180°; hydrogen bond O12-H···N13 2.23 Å | 0.195 |
| 5 | C1-C2-C3-C4 120°; C4-C5-O6-C7 177°; C5-O6-C7-C8 -167°; C8-C9-B10-O11 -180°; C9-B10-O11-H32 0°; hydrogen bond O11-H···N13 2.19 Å | 0.216 |

C=C[C@@H]1C[C@](Oc2cc(B(O)O)ncn2)(SC)CCC[C@@H]1C(F)F

| conformer | shape | energy above the lowest (eV) |
| --- | --- | --- |
| 1 | C1-C2-C3-C4 -109°; C4-C5-O6-C7 -178°; C5-O6-C7-C8 169°; C8-C9-B10-O11 1°; C9-B10-O11-H32 180°; hydrogen bond O12-H···N13 2.24 Å | 0.000 |
| 2 | C1-C2-C3-C4 132°; C4-C5-O6-C7 -179°; C5-O6-C7-C8 168°; C8-C9-B10-O11 180°; C9-B10-O11-H32 0°; hydrogen bond O11-H···N13 2.24 Å | 0.002 |
| 3 | C1-C2-C3-C4 130°; C4-C5-O6-C7 -171°; C5-O6-C7-C8 161°; C8-C9-B10-O11 -179°; C9-B10-O11-H32 0°; hydrogen bond O11-H···N13 2.23 Å | 0.087 |
| 4 | C1-C2-C3-C4 137°; C4-C5-O6-C7 171°; C5-O6-C7-C8 20°; C8-C9-B10-O11 2°; C9-B10-O11-H32 2°; hydrogen bond O12-H···N13 2.20 Å | 0.215 |
| 5 | C1-C2-C3-C4 131°; C4-C5-O6-C7 -167°; C5-O6-C7-C8 103°; C8-C9-B10-O11 0°; C9-B10-O11-H32 0°; hydrogen bond O12-H···N13 2.21 Å | 0.300 |

C=C[C@@H]1C[C@](Oc2cc(B(O)O)ncn2)(SC)CCC[C@H]1C(F)F

| conformer | shape | energy above the lowest (eV) |
| --- | --- | --- |
| 1 | C1-C2-C3-C4 107°; C4-C5-O6-C7 -63°; C5-O6-C7-C8 -162°; C8-C9-B10-O11 0°; C9-B10-O11-H32 -180°; hydrogen bond O12-H···N13 2.24 Å | 0.000 |
| 2 | C1-C2-C3-C4 26°; C4-C5-O6-C7 -178°; C5-O6-C7-C8 180°; C8-C9-B10-O11 -180°; C9-B10-O11-H32 0°; hydrogen bond O11-H···N13 2.23 Å | 0.044 |
| 3 | C1-C2-C3-C4 16°; C4-C5-O6-C7 -175°; C5-O6-C7-C8 177°; C8-C9-B10-O11 0°; C9-B10-O11-H32 -180°; hydrogen bond O12-H···N13 2.24 Å | 0.076 |
| 4 | C1-C2-C3-C4 -120°; C4-C5-O6-C7 -172°; C5-O6-C7-C8 -180°; C8-C9-B10-O11 -180°; C9-B10-O11-H32 0°; hydrogen bond O11-H···N13 2.23 Å | 0.083 |
| 5 | C1-C2-C3-C4 -91°; C4-C5-O6-C7 60°; C5-O6-C7-C8 -179°; C8-C9-B10-O11 -2°; C9-B10-O11-H32 179° | 0.490 |

CSCOC(=O)c1cccc(N)c1

| conformer | shape | energy above the lowest (eV) |
| --- | --- | --- |
| 1 | C1-S2-C3-O4 -74°; S2-C3-O4-C5 101°; C3-O4-C5-O6 2°; O4-C5-C7-C8 -179°; C10-C11-N12-H22 -158° | 0.000 |
| 2 | C1-S2-C3-O4 69°; S2-C3-O4-C5 -177°; C3-O4-C5-O6 -1°; O4-C5-C7-C8 3°; C10-C11-N12-H22 158° | 0.018 |
| 3 | C1-S2-C3-O4 70°; S2-C3-O4-C5 -176°; C3-O4-C5-O6 -1°; O4-C5-C7-C8 3°; C10-C11-N12-H22 -29° | 0.020 |
| 4 | C1-S2-C3-O4 70°; S2-C3-O4-C5 178°; C3-O4-C5-O6 0°; O4-C5-C7-C8 -179°; C10-C11-N12-H22 -28° | 0.026 |
| 5 | C1-S2-C3-O4 -71°; S2-C3-O4-C5 168°; C3-O4-C5-O6 1°; O4-C5-C7-C8 176°; C10-C11-N12-H22 -156° | 0.033 |